# Torsional energies (calculated, gas phase, the rest relaxed at each angle, atoms numbered as in the SMILES, hydrogens last, from a machine-learned potential, ±0.4 kJ/mol)

## C#CCCO

| C2-C3-C4-O5 angle (degrees) | energy (kJ/mol) |
| --- | --- |
| -120 | 20 |
| -60 | 0 |
| 0 | 23 |
| 60 | 0 |
| 120 | 20 |
| 180 | 6 |

## O=C=C/C=C/c1ccco1

| C2-C3-C4-C5 angle (degrees) | energy (kJ/mol) |
| --- | --- |
| -120 | 19 |
| -60 | 14 |
| 0 | 6 |
| 60 | 14 |
| 120 | 19 |
| 180 | 0 |

## NC[C@@H]1CC1=O

| N1-C2-C3-C4 angle (degrees) | energy (kJ/mol) |
| --- | --- |
| -120 | 13 |
| -60 | 3 |
| 0 | 9 |
| 60 | 12 |
| 120 | 9 |
| 180 | 4 |

## C#CC/C=C/c1ccccc1

| C4-C5-C6-C7 angle (degrees) | energy (kJ/mol) |
| --- | --- |
| -120 | 8 |
| -60 | 8 |
| 0 | 0 |
| 60 | 8 |
| 120 | 8 |
| 180 | 0 |

## C=C=CCC(=C)C

| C3-C4-C5-C6 angle (degrees) | energy (kJ/mol) |
| --- | --- |
| -120 | 0 |
| -60 | 9 |
| 0 | 1 |
| 60 | 9 |
| 120 | 0 |
| 180 | 14 |